# Bond strengths of CC(=O)NNC(=O)NC#N (computed, gas phase, 298.15 K, ±2 kJ/mol)

| bond | radicals formed | bond dissociation enthalpy (kJ/mol) |
| --- | --- | --- |
| C-N | C[C]=O (acetyl radical) + N#CNC(=O)N[NH] | 317 |
| C-N | CC(=O)N[NH] + N#CN[C]=O | 330 |
| N-N | CC([NH])=O + N#CNC([NH])=O | 339 |
| N-H | CC(=O)N[N]C(=O)NC#N + [H] (hydrogen atom) | 341 |
| N-H | CC(=O)[N]NC(=O)NC#N + [H] (hydrogen atom) | 344 |
| C-N | CC(=O)NN[C]=O + N#C[NH] | 354 |
| C-C | [CH3] (methyl radical) + N#CNC(=O)NN[C]=O | 382 |
| N-H | CC(=O)NNC(=O)[N]C#N + [H] (hydrogen atom) | 405 |
| C-H | [CH2]C(=O)NNC(=O)NC#N + [H] (hydrogen atom) | 413 |
| C-N | CC(=O)NNC([NH])=O + [C]#N | 473 |